## Reaction energies, calculated (gas phase, 298.15 K, ±3 kJ/mol)

reaction: heat of reaction (kJ/mol)
O=C(C[N+](=O)[O-])OCC1CC1 + hydrogen ([H][H]) -> CC(C)COC(=O)C[N+](=O)[O-]: -160
O=C(C[N+](=O)[O-])OCCO -> O=CCOC(=O)C[N+](=O)[O-] + hydrogen ([H][H]): 88
O=C(C[N+](=O)[O-])OCCc1ccccc1 + nitric acid (O[N+](=O)[O-]) -> O=C(C[N+](=O)[O-])OCCc1cccc([N+](=O)[O-])c1 + water (O): -130
O=C(C[N+](=O)[O-])OCCl + water (O) -> O=C(O)C[N+](=O)[O-] + OCCl: 1
O=C(C[N+](=O)[O-])OCF + water (O) -> O=C(O)C[N+](=O)[O-] + OCF: -3
O=C(C[N+](=O)[O-])OC[N+](=O)[O-] + chlorine (ClCl) -> O=C(OC[N+](=O)[O-])C(Cl)[N+](=O)[O-] + hydrogen chloride (Cl): -85
O=C(Cc1ccc([N+](=O)[O-])cc1)OCC1CO1 + water (O) -> O=C(Cc1ccc([N+](=O)[O-])cc1)OCC(O)CO: -94
O=C(Cc1ccccc1)OCBr + chlorine (ClCl) -> O=C(Cc1ccc(Cl)cc1)OCBr + hydrogen chloride (Cl): -122